Conformers (computed, gas phase, atoms numbered as in the SMILES, hydrogens last, ±0.004 eV):

**CC(=O)OC/C=C/Cl**

conformer: shape | ΔE (eV)
- 1: C1-C2-O4-C5 176°; C2-O4-C5-C6 -83°; O4-C5-C6-C7 112° | 0.000
- 2: C1-C2-O4-C5 -179°; C2-O4-C5-C6 79°; O4-C5-C6-C7 113° | 0.006
- 3: C1-C2-O4-C5 -179°; C2-O4-C5-C6 178°; O4-C5-C6-C7 121° | 0.019
- 4: C1-C2-O4-C5 180°; C2-O4-C5-C6 -180°; O4-C5-C6-C7 0° | 0.022

**CC(=O)OC/C=C\Cl**

- 1: C1-C2-O4-C5 180°; C2-O4-C5-C6 -78°; O4-C5-C6-C7 -120° | 0.000
- 2: C1-C2-O4-C5 179°; C2-O4-C5-C6 177°; O4-C5-C6-C7 127° | 0.022
- 3: C1-C2-O4-C5 -177°; C2-O4-C5-C6 75°; O4-C5-C6-C7 19° | 0.116
- 4: C1-C2-O4-C5 -180°; C2-O4-C5-C6 -179°; O4-C5-C6-C7 -1° | 0.172